**Bond dissociation enthalpies (calculated, isolated molecules, 298.15 K, some bonds left out, machine-learned potential, ±0.5 kcal/mol)**

**C=CC(=O)CC#N**

| bond | radicals formed | bond dissociation enthalpy (kcal/mol) |
| --- | --- | --- |
| C-C | [CH2]C(=O)C=C + [C]#N | 112.3 |
| C-H | [CH]=CC(=O)CC#N + [H] (hydrogen atom) | 110.8 |
| C-H | C=[C]C(=O)CC#N + [H] (hydrogen atom) | 107.7 |
| C-C | [CH]=C (vinyl radical) + N#CC[C]=O | 97.2 |
| C-H | C=CC(=O)[CH]C#N + [H] (hydrogen atom) | 88.7 |
| C-C | C=C[C]=O + [CH2]C#N | 74.0 |

**CSc1ccncc1-c1ccccc1**

| bond | radicals formed | bond dissociation enthalpy (kcal/mol) |
| --- | --- | --- |
| C-C | CSc1[c]cncc1 + [c]1ccccc1 (phenyl radical) | 115.5 |
| C-H | CSc1[c]cncc1-c1ccccc1 + [H] (hydrogen atom) | 113.6 |
| C-H | CSc1ccncc1-c1cc[c]cc1 + [H] (hydrogen atom) | 112.9 |
| C-H | CSc1ccncc1-c1c[c]ccc1 + [H] (hydrogen atom) | 112.7 |
| C-H | CSc1ccncc1-c1[c]cccc1 + [H] (hydrogen atom) | 110.9 |
| C-H | CSc1c[c]ncc1-c1ccccc1 + [H] (hydrogen atom) | 107.6 |
| C-H | CSc1ccn[c]c1-c1ccccc1 + [H] (hydrogen atom) | 107.2 |
| C-H | [CH2]Sc1ccncc1-c1ccccc1 + [H] (hydrogen atom) | 95.1 |
| C-S | C[S] + [c]1ccncc1-c1ccccc1 | 84.4 |
| C-S | [CH3] (methyl radical) + [S]c1ccncc1-c1ccccc1 | 69.9 |

**COC(=O)N1CCC(S(C)(=O)=O)CC1=O**

| bond | radicals formed | bond dissociation enthalpy (kcal/mol) |
| --- | --- | --- |
| C-H | [CH2]S(=O)(=O)C1CCN(C(=O)OC)C(=O)C1 + [H] (hydrogen atom) | 104.5 |
| C-H | [CH2]OC(=O)N1CCC(S(C)(=O)=O)CC1=O + [H] (hydrogen atom) | 99.9 |
| C-H | COC(=O)N1C[CH]C(S(C)(=O)=O)CC1=O + [H] (hydrogen atom) | 98.7 |
| C-N | CO[C]=O + CS(=O)(=O)C1CC[N]C(=O)C1 | 97.6 |
| C-O | C[O] (methoxy radical) + CS(=O)(=O)C1CCN([C]=O)C(=O)C1 | 96.6 |
| C-H | COC(=O)N1CC[C](S(C)(=O)=O)CC1=O + [H] (hydrogen atom) | 96.3 |
| C-H | COC(=O)N1[CH]CC(S(C)(=O)=O)CC1=O + [H] (hydrogen atom) | 94.7 |
| C-H | COC(=O)N1CCC(S(C)(=O)=O)[CH]C1=O + [H] (hydrogen atom) | 93.3 |
| C-O | [CH3] (methyl radical) + CS(=O)(=O)C1CCN(C([O])=O)C(=O)C1 | 83.6 |
| C-S | COC(=O)N1CCC([S](=O)=O)CC1=O + [CH3] (methyl radical) | 72.5 |
| C-S | COC(=O)N1CC[CH]CC1=O + C[S](=O)=O | 69.2 |

**C#CCC=CCOC=C**

| bond | radicals formed | bond dissociation enthalpy (kcal/mol) |
| --- | --- | --- |
| C-H | [C]#CCC=CCOC=C + [H] (hydrogen atom) | 133.3 |
| C-H | [CH]=COCC=CCC#C + [H] (hydrogen atom) | 113.8 |
| C-H | C#CCC=[C]COC=C + [H] (hydrogen atom) | 111.1 |
| C-H | C#CC[C]=CCOC=C + [H] (hydrogen atom) | 110.7 |
| C-H | C#CCC=CCO[C]=C + [H] (hydrogen atom) | 110.7 |
| C-C | [C]#C + [CH2]C=CCOC=C | 110.5 |
| C-O | C#CCC=CC[O] + [CH]=C (vinyl radical) | 100.7 |
| C-C | [CH]=CCC#C + [CH2]OC=C | 100.3 |
| C-C | C#C[CH2] + [CH]=CCOC=C | 90.4 |
| C-H | C#CCC=C[CH]OC=C + [H] (hydrogen atom) | 83.3 |
| C-H | C#C[CH]C=CCOC=C + [H] (hydrogen atom) | 78.9 |
| C-O | C#CCC=C[CH2] + C=C[O] | 51.1 |

**NC(=O)COC(=O)C(O)Br**

| bond | radicals formed | bond dissociation enthalpy (kcal/mol) |
| --- | --- | --- |
| N-H | [NH]C(=O)COC(=O)C(O)Br + [H] (hydrogen atom) | 114.7 |
| O-H | NC(=O)COC(=O)C([O])Br + [H] (hydrogen atom) | 112.1 |
| C-N | [NH2] (amino radical) + O=[C]COC(=O)C(O)Br | 101.7 |
| C-O | NC(=O)C[O] + O=[C]C(O)Br | 101.0 |
| C-H | NC(=O)[CH]OC(=O)C(O)Br + [H] (hydrogen atom) | 95.3 |
| C-O | NC(=O)COC(=O)[CH]Br + [OH] (hydroxyl radical) | 93.1 |
| C-H | NC(=O)COC(=O)[C](O)Br + [H] (hydrogen atom) | 91.8 |
| C-C | NC(=O)CO[C]=O + O[CH]Br | 90.3 |
| C-C | N[C]=O + [CH2]OC(=O)C(O)Br | 87.4 |
| C-Br | NC(=O)COC(=O)[CH]O + [Br] (bromine atom) | 56.5 |

**N#Cc1ccnc(C=O)c1**

| bond | radicals formed | bond dissociation enthalpy (kcal/mol) |
| --- | --- | --- |
| C-C | [C]#N + O=Cc1c[c]ccn1 | 129.9 |
| C-H | N#Cc1[c]c(C=O)ncc1 + [H] (hydrogen atom) | 117.1 |
| C-H | N#Cc1[c]cnc(C=O)c1 + [H] (hydrogen atom) | 115.6 |
| C-H | N#Cc1c[c]nc(C=O)c1 + [H] (hydrogen atom) | 108.9 |
| C-H | N#Cc1ccnc([C]=O)c1 + [H] (hydrogen atom) | 93.9 |
| C-C | N#Cc1c[c]ncc1 + [CH]=O (formyl radical) | 93.5 |

**CC(=O)Oc1ccc(Br)c([N+](=O)[O-])c1**

| bond | radicals formed | bond dissociation enthalpy (kcal/mol) |
| --- | --- | --- |
| C-H | CC(=O)Oc1[c]c([N+](=O)[O-])c(Br)cc1 + [H] (hydrogen atom) | 115.6 |
| C-H | CC(=O)Oc1c[c]c(Br)c([N+](=O)[O-])c1 + [H] (hydrogen atom) | 114.4 |
| C-H | CC(=O)Oc1[c]cc(Br)c([N+](=O)[O-])c1 + [H] (hydrogen atom) | 113.9 |
| C-O | CC([O])=O + O=[N+]([O-])c1c[c]ccc1Br | 100.2 |
| C-H | [CH2]C(=O)Oc1ccc(Br)c([N+](=O)[O-])c1 + [H] (hydrogen atom) | 98.6 |
| C-C | [CH3] (methyl radical) + O=[C]Oc1ccc(Br)c([N+](=O)[O-])c1 | 94.7 |
| C-Br | CC(=O)Oc1cc[c]c([N+](=O)[O-])c1 + [Br] (bromine atom) | 77.9 |
| C-O | C[C]=O (acetyl radical) + [O]c1ccc(Br)c([N+](=O)[O-])c1 | 77.2 |
| C-N | CC(=O)Oc1c[c]c(Br)cc1 + O=[N+][O-] | 67.3 |